Distorted molecules, computed positions (Å) and forces (eV/Å, ±0.009). Atoms in the order of the SMILES, hydrogens last

CC(=O)CCC(=N)C(C)C:

Energy above the relaxed shape: 0.149 eV

C1: at (0.212, -0.172, -3.613); force (0.039, -0.014, -0.004)
C2: at (-0.387, -0.577, -2.296); force (-0.022, 0.017, 0.003)
O3: at (-0.163, -1.654, -1.787); force (0.009, -0.019, 0.004)
C4: at (-1.306, 0.431, -1.636); force (0.001, 0.020, -0.016)
C5: at (-1.360, 0.240, -0.135); force (0.018, 0.011, 0.013)
C6: at (-0.039, 0.526, 0.534); force (-0.021, -0.002, 0.012)
N7: at (0.870, 1.122, -0.131); force (0.000, 0.001, -0.008)
C8: at (0.086, 0.036, 1.962); force (0.095, 0.024, 0.028)
C9: at (0.446, -1.453, 1.947); force (2.245, 1.851, 1.970)
C10: at (1.094, 0.824, 2.785); force (-0.049, 0.018, 0.017)
H11: at (0.942, 0.616, -3.423); force (-0.006, -0.008, 0.002)
H12: at (0.698, -1.020, -4.085); force (-0.010, 0.020, 0.008)
H13: at (-0.552, 0.244, -4.270); force (-0.009, 0.000, -0.008)
H14: at (-2.298, 0.294, -2.075); force (-0.001, -0.003, 0.000)
H15: at (-0.974, 1.437, -1.890); force (-0.004, -0.018, 0.002)
H16: at (-2.110, 0.900, 0.309); force (0.005, -0.006, -0.002)
H17: at (-1.661, -0.780, 0.102); force (-0.004, -0.012, 0.000)
H18: at (1.700, 1.267, 0.440); force (0.005, 0.005, 0.001)
H19: at (-0.901, 0.143, 2.421); force (-0.018, 0.005, 0.009)
H20: at (-0.191, -1.987, 1.387); force (-2.384, -1.968, -2.083)
H21: at (0.436, -1.854, 2.960); force (0.053, 0.039, 0.021)
H22: at (1.445, -1.589, 1.532); force (0.035, 0.039, 0.046)
H23: at (1.087, 0.474, 3.817); force (0.003, 0.002, -0.012)
H24: at (2.108, 0.685, 2.408); force (0.013, -0.007, -0.005)
H25: at (0.871, 1.890, 2.783); force (0.008, 0.003, 0.002)

c1csc([C@H]2CN2c2cccs2)c1:

Energy above the relaxed shape: 3.231 eV

C1: at (1.086, 2.289, -2.696); force (-2.692, 17.547, -1.499)
C2: at (1.577, 1.728, -3.658); force (3.640, -6.222, -6.139)
S3: at (1.622, 0.133, -3.033); force (0.376, -2.387, 0.148)
C4: at (0.928, 0.632, -1.541); force (-0.043, -1.804, 0.991)
C5: at (0.710, -0.340, -0.452); force (0.041, -0.247, -0.044)
C6: at (1.450, -0.258, 0.839); force (-0.037, 0.028, -0.022)
N7: at (0.060, 0.178, 0.754); force (0.019, 0.053, -0.024)
C8: at (-0.899, -0.649, 1.359); force (-0.013, -0.010, 0.020)
C9: at (-0.829, -1.321, 2.548); force (-0.012, 0.007, -0.048)
C10: at (-2.048, -1.991, 2.858); force (0.003, -0.012, 0.029)
C11: at (-3.006, -1.817, 1.905); force (0.009, 0.004, 0.006)
S12: at (-2.448, -0.824, 0.618); force (-0.002, -0.005, 0.001)
C13: at (0.674, 1.975, -1.536); force (-1.637, -4.105, 6.007)
H14: at (0.927, 3.659, -2.955); force (0.405, -3.521, 0.664)
H15: at (1.934, 1.928, -4.653); force (-0.174, 0.369, 0.265)
H16: at (0.413, -1.340, -0.752); force (0.005, -0.006, 0.025)
H17: at (1.647, -1.186, 1.358); force (0.008, -0.016, 0.000)
H18: at (2.164, 0.540, 0.978); force (0.013, 0.009, 0.011)
H19: at (0.049, -1.325, 3.173); force (0.009, 0.004, 0.015)
H20: at (-2.199, -2.581, 3.749); force (0.001, 0.012, -0.019)
H21: at (-4.004, -2.218, 1.882); force (-0.007, 0.002, -0.002)
H22: at (0.230, 2.475, -0.690); force (0.091, 0.299, -0.383)